Conformers (computed, gas phase, atoms numbered as in the SMILES, hydrogens last, from a machine-learned potential, ±0.004 eV)

COc1ncc([C@@H](C)c2ncc(S)c(SC)n2)c(C(F)(F)F)c1Cl:

conformer  shape                                                                                              ΔE (eV)
1          C1-O2-C3-N4 1°; C5-C6-C7-C8 -9°; C6-C7-C9-N10 169°; C11-C12-S13-H34 -138°; C12-C14-S15-C16 -175°   0.000
2          C1-O2-C3-N4 0°; C5-C6-C7-C8 104°; C6-C7-C9-N10 -162°; C11-C12-S13-H34 137°; C12-C14-S15-C16 176°   0.034
3          C1-O2-C3-N4 0°; C5-C6-C7-C8 -10°; C6-C7-C9-N10 170°; C11-C12-S13-H34 1°; C12-C14-S15-C16 -177°     0.041
4          C1-O2-C3-N4 0°; C5-C6-C7-C8 -71°; C6-C7-C9-N10 -100°; C11-C12-S13-H34 138°; C12-C14-S15-C16 177°   0.048
5          C1-O2-C3-N4 0°; C5-C6-C7-C8 -10°; C6-C7-C9-N10 -23°; C11-C12-S13-H34 -135°; C12-C14-S15-C16 -179°  0.062

COc1ncc(C(F)(F)F)nn1:

conformer  shape                               ΔE (eV)
1          C1-O2-C3-N4 180°; C5-C6-C7-F8 -34°  0.000
2          C1-O2-C3-N4 0°; C5-C6-C7-F8 121°    0.021